# Geometry and vibrations of CSC/C=N/COC(C)=O, C6H11NO2S (computed, gas phase, Å, at the energy minimum)

Vibrational wavenumbers, cm⁻¹: 31, 59, 70, 83, 92, 114, 174, 190, 227, 271, 317, 348, 422, 500, 552, 611, 682, 713, 764, 859, 868, 953, 989, 1007, 1014, 1066, 1073, 1079, 1104, 1144, 1225, 1250, 1273, 1311, 1366, 1384, 1406, 1436, 1456, 1476, 1481, 1488, 1497, 1500, 1716, 1798, 3036, 3037, 3046, 3061, 3066, 3126, 3134, 3140, 3144, 3153, 3182
Zero-point energy: 4.622 eV
Entropy at 298.15 K (vibrations below 60 cm^-1 counted as 60): 463.6 J/(mol K)
Rotational constants (GHz): 1.951, 0.615, 0.506

21
C6H11NO2S
C 0.2159 -2.2137 1.2952
S 1.6652 -2.7987 0.3977
C 2.4994 -1.2167 0.1285
C 1.6716 -0.3250 -0.7316
N 1.2420 0.7890 -0.2986
C 0.4365 1.5573 -1.2165
O -0.7380 2.0192 -0.5523
C -1.6944 1.0856 -0.3742
C -2.8355 1.6332 0.4261
O -1.6132 -0.0384 -0.7997
H 0.5198 -1.6648 2.1844
H -0.4131 -1.5912 0.6641
H -0.3391 -3.0994 1.5943
H 3.4357 -1.4686 -0.3703
H 2.7150 -0.7258 1.0756
H 1.4156 -0.7042 -1.7263
H 0.1496 0.9930 -2.1072
H 0.9713 2.4629 -1.4872
H -3.1093 2.6224 0.0694
H -3.6781 0.9540 0.3659
H -2.5172 1.7298 1.4629